**Electron affinities of radicals, computed (gas phase, 298.15 K, machine-learned potential, ±0.5 kcal/mol)**

radical,anion,electron affinity (kcal/mol)
[CH2]C(=O)Nc1cccc2ccc3c(c12)NC(CN)CC3,[CH2-]C(=O)Nc1cccc2ccc3c(c12)NC(CN)CC3,51.1
CC(=O)Nc1cccc2ccc3c(c12)NC(C[NH])CC3,CC(=O)Nc1cccc2ccc3c(c12)NC(C[NH-])CC3,43.6
CO[CH]C(=O)CC(=O)OC,CO[CH-]C(=O)CC(=O)OC,39.2
COCC(=O)[CH]C(=O)OC,COCC(=O)[CH-]C(=O)OC,67.7
[CH2]S(=O)(=O)c1ccc(C(C)(C)C)[nH]1,[CH2-]S(=O)(=O)c1ccc(C(C)(C)C)[nH]1,52.5
CC(C)(C)C1=CC=C(S(C)(=O)=O)[N]1,CC(C)(C)c1ccc(S(C)(=O)=O)[n-]1,72.0
[NH]C(=O)C1CCCCC1Cl,[NH-]C(=O)C1CCCCC1Cl,74.0
[O]Cc1csc(C(F)(F)F)n1,[O-]Cc1csc(C(F)(F)F)n1,58.3
CC(C)(C)C=CC([O])C(F)F,CC(C)(C)C=CC([O-])C(F)F,61.1
CC(C)(C)C1=CC[CH]S1(=O)=O,CC(C)(C)C1=CC[CH-]S1(=O)=O,42.1